# Conformers of CC(=O)[SiH2]CC(=O)O, computed (isolated molecules, atoms numbered as in the SMILES, hydrogens last, from a machine-learned potential, ±0.1 kcal/mol)

conformer	shape	ΔE (kcal/mol)
1	C1-C2-Si4-C5 -125°; C2-Si4-C5-C6 68°; Si4-C5-C6-O7 -24°; C5-C6-O8-H16 179°	0.00
2	C1-C2-Si4-C5 -180°; C2-Si4-C5-C6 -180°; Si4-C5-C6-O7 0°; C5-C6-O8-H16 180°	1.53